# Calculated conformers (gas phase, atoms numbered as in the SMILES, hydrogens last, from a machine-learned potential, ±0.1 kcal/mol)

## N#C/C=C\c1cccc(CN)c1

conformer  shape                                                      ΔE (kcal/mol)
1          C3-C4-C5-C6 -180°; C8-C9-C10-N11 43°; C9-C10-N11-H20 68°   0.00
2          C3-C4-C5-C6 2°; C8-C9-C10-N11 143°; C9-C10-N11-H20 -67°    0.19
3          C3-C4-C5-C6 -160°; C8-C9-C10-N11 105°; C9-C10-N11-H20 62°  0.26
4          C3-C4-C5-C6 -3°; C8-C9-C10-N11 91°; C9-C10-N11-H20 -59°    0.67

## N#C/C=C/c1cccc(N)c1

conformer  shape                                  ΔE (kcal/mol)
1          C3-C4-C5-C6 179°; C8-C9-N10-H17 -158°  0.00
2          C3-C4-C5-C6 5°; C8-C9-N10-H17 -157°    0.01

19
N#C/C=C/c1cccc(N)c1 conformer 1, 0.00 kcal/mol
N 4.601 -0.579 -2.532
C 3.520 -0.497 -2.123
C 2.180 -0.403 -1.641
C 1.917 -0.016 -0.382
C 0.593 0.118 0.223
C 0.519 0.510 1.561
C -0.721 0.648 2.175
C -1.887 0.401 1.469
C -1.828 0.007 0.127
N -3.002 -0.176 -0.601
C -0.586 -0.130 -0.485
H 1.402 -0.660 -2.345
H 2.755 0.222 0.262
H 1.428 0.703 2.114
H -0.779 0.951 3.210
H -2.850 0.519 1.948
H -2.910 -0.771 -1.407
H -3.806 -0.421 -0.048
H -0.548 -0.427 -1.525

19
N#C/C=C/c1cccc(N)c1 conformer 2, 0.01 kcal/mol
N 0.926 -0.128 5.254
C 0.749 -0.411 4.144
C 0.535 -0.774 2.781
C 0.253 0.153 1.852
C 0.018 -0.094 0.430
C -0.032 -1.379 -0.121
C -0.248 -1.529 -1.482
C -0.414 -0.422 -2.307
C -0.368 0.865 -1.772
N -0.592 1.980 -2.576
C -0.156 1.013 -0.400
H 0.617 -1.826 2.546
H 0.198 1.188 2.169
H 0.089 -2.253 0.503
H -0.291 -2.519 -1.912
H -0.587 -0.555 -3.367
H -0.199 2.837 -2.224
H -0.372 1.845 -3.549
H -0.126 2.008 0.029

## N#C/C=C\c1cccc(N)c1

conformer  shape                                 ΔE (kcal/mol)
1          C3-C4-C5-C6 -171°; C8-C9-N10-H17 28°  0.00
2          C3-C4-C5-C6 -1°; C8-C9-N10-H17 156°   0.80

19
N#C/C=C\c1cccc(N)c1 conformer 1, 0.00 kcal/mol
N -1.069 -2.824 2.282
C -1.677 -2.260 1.472
C -2.462 -1.593 0.486
C -2.046 -0.587 -0.306
C -0.748 0.080 -0.393
C -0.678 1.230 -1.187
C 0.519 1.923 -1.301
C 1.655 1.480 -0.641
C 1.604 0.326 0.147
N 2.757 -0.165 0.754
C 0.401 -0.367 0.266
H -3.480 -1.946 0.399
H -2.795 -0.192 -0.982
H -1.561 1.577 -1.706
H 0.570 2.814 -1.911
H 2.589 2.016 -0.743
H 3.453 0.529 0.962
H 2.593 -0.779 1.533
H 0.377 -1.261 0.871

19
N#C/C=C\c1cccc(N)c1 conformer 2, 0.80 kcal/mol
N 3.217 2.831 0.397
C 2.956 1.795 0.848
C 2.690 0.523 1.433
C 1.607 -0.244 1.206
C 0.445 -0.023 0.347
C 0.242 1.124 -0.429
C -0.902 1.220 -1.210
C -1.846 0.201 -1.235
C -1.655 -0.950 -0.469
N -2.622 -1.955 -0.440
C -0.509 -1.045 0.317
H 3.449 0.170 2.115
H 1.590 -1.184 1.746
H 0.956 1.931 -0.432
H -1.062 2.103 -1.811
H -2.734 0.296 -1.847
H -2.268 -2.865 -0.194
H -3.199 -1.998 -1.263
H -0.355 -1.931 0.922

## N#C/C=C/c1cccc([N+](=O)[O-])c1

conformer  shape                                 ΔE (kcal/mol)
1          C3-C4-C5-C6 -180°; C8-C9-N10-O11 -1°  0.00
2          C3-C4-C5-C6 -4°; C8-C9-N10-O11 -179°  0.19

19
N#C/C=C/c1cccc([N+](=O)[O-])c1 conformer 1, 0.00 kcal/mol
N -4.256 -0.020 -3.149
C -3.387 -0.162 -2.395
C -2.326 -0.345 -1.459
C -1.304 0.522 -1.390
C -0.168 0.438 -0.473
C 0.815 1.430 -0.530
C 1.918 1.401 0.315
C 2.063 0.375 1.238
C 1.079 -0.602 1.285
N 1.218 -1.698 2.258
O 2.209 -1.695 2.971
O 0.333 -2.539 2.291
C -0.026 -0.596 0.458
H -2.399 -1.212 -0.817
H -1.304 1.367 -2.068
H 0.710 2.232 -1.247
H 2.667 2.176 0.253
H 2.907 0.319 1.907
H -0.748 -1.392 0.552

19
N#C/C=C/c1cccc([N+](=O)[O-])c1 conformer 2, 0.19 kcal/mol
N 4.908 -1.926 0.967
C 3.840 -1.487 1.061
C 2.526 -0.947 1.199
C 1.750 -0.718 0.128
C 0.393 -0.173 0.156
C -0.295 0.112 1.342
C -1.581 0.631 1.312
C -2.215 0.880 0.098
C -1.524 0.592 -1.066
N -2.176 0.847 -2.359
O -1.548 0.572 -3.370
O -3.302 1.318 -2.339
C -0.241 0.071 -1.063
H 2.202 -0.736 2.208
H 2.149 -0.949 -0.852
H 0.171 -0.076 2.298
H -2.097 0.844 2.236
H -3.213 1.282 0.045
H 0.250 -0.135 -2.002